Bonds broken and formed (calculated, isolated molecules, 298.15 K, bond dissociation enthalpies in kcal/mol, ±0.5 kcal/mol)

C=CCC(C)C[N+](=O)[O-] + [H][H] (hydrogen) -> C[N+](=O)[O-] (nitromethane) + C=CCCC: ΔH -5.4 kcal/mol
  broken: C-C in C=CCC(C)C[N+](=O)[O-] 90.5, H-H in [H][H] (hydrogen) 104.1
  formed: C-H in C[N+](=O)[O-] (nitromethane) 101.0, C-H in C=CCCC 99.0

CC(=O)CC(C)CBr + N (ammonia) -> CC(=O)CC(C)N + CBr (bromomethane): ΔH 9.0 kcal/mol
  broken: C-C in CC(=O)CC(C)CBr 90.0, N-H in N (ammonia) 107.2
  formed: C-N in CC(=O)CC(C)N 87.6, C-H in CBr (bromomethane) 100.6

CC(=O)CC(C)CC(=O)O + CCl (chloromethane) -> COC(=O)CC(C)CC(C)=O + Cl (hydrogen chloride): ΔH 1.5 kcal/mol
  broken: O-H in CC(=O)CC(C)CC(=O)O 109.0, C-Cl in CCl (chloromethane) 83.6
  formed: O-C in COC(=O)CC(C)CC(C)=O 88.1, H-Cl in Cl (hydrogen chloride) 103.0